Distorted molecules, calculated positions (Å), displacements from the relaxed shape (Å), forces (eV/Å, ±0.009) and work on the way back, half of force times distance (eV). Atoms in the order of the SMILES, hydrogens last

# O[C@H]1CC[C@H]([C@@H]2CO2)CC1

atom x y z dx dy dz Fx Fy Fz work
O1 2.013 -0.198 -2.792 -0.011 -0.012 0.007 2.321 -0.515 -0.026 0.010
C2 1.352 -0.553 -1.581 -0.025 -0.067 -0.012 1.150 1.333 0.511 0.062
C3 1.786 0.468 -0.486 -0.009 0.004 -0.027 1.146 -2.893 -0.136 0.009
C4 1.067 0.229 0.755 0.051 0.046 -0.067 -1.729 -1.994 4.122 0.228
C5 -0.532 0.265 0.567 -0.043 -0.002 -0.016 2.725 2.642 -0.873 0.054
C6 -1.208 -0.048 1.830 0.039 0.001 -0.009 -1.905 2.492 0.262 0.037
C7 -2.479 0.622 2.222 0.003 -0.025 0.031 0.308 -0.547 0.291 -0.012
O8 -1.290 0.990 2.869 -0.040 0.030 0.016 1.278 -0.829 -0.160 0.039
C9 -0.888 -0.682 -0.553 0.017 -0.009 -0.005 -0.472 1.183 -0.897 0.007
C10 -0.166 -0.369 -1.889 -0.051 0.026 -0.067 2.610 -0.591 3.953 0.207
H11 3.014 -0.258 -2.650 0.043 -0.057 0.001 -2.288 0.133 -0.258 0.053
H12 1.734 -1.583 -1.199 0.115 -0.070 0.067 -1.322 1.290 -0.783 0.147
H13 2.857 0.409 -0.275 -0.012 0.035 0.003 0.127 -0.324 -0.261 0.007
H14 1.644 1.434 -0.760 0.038 -0.053 0.037 -0.718 2.887 -1.442 0.117
H15 1.340 0.925 1.616 0.037 0.042 0.008 -0.311 -0.601 -1.245 0.023
H16 1.324 -0.837 1.220 0.064 -0.016 0.034 -0.449 1.834 -1.053 0.047
H17 -0.691 1.377 0.279 0.046 0.082 -0.019 -0.285 -1.698 0.324 0.079
H18 -1.036 -1.015 2.149 0.069 0.038 -0.081 0.298 -1.838 1.165 0.072
H19 -3.235 0.184 2.865 -0.015 0.024 0.052 0.131 -0.339 -0.120 0.008
H20 -2.822 1.415 1.620 0.028 -0.008 0.089 -0.617 0.594 -0.969 0.054
H21 -1.912 -0.585 -0.802 0.063 -0.012 -0.061 -1.445 0.138 0.115 0.050
H22 -0.799 -1.672 -0.171 -0.062 0.035 0.058 0.577 -1.059 -0.125 0.040
H23 -0.331 -1.093 -2.590 0.060 0.000 0.022 -1.173 -1.525 -2.092 0.058
H24 -0.367 0.642 -2.197 -0.033 0.030 -0.010 0.041 0.229 -0.301 -0.004

Sum of the work: 1.393 eV. Energy above the relaxed shape: 1.408 eV

# C[S@@](=O)[C@@H](CO)OP(=O)(O)O

atom x y z dx dy dz Fx Fy Fz work
C1 -1.976 1.174 1.367 0.004 0.026 0.051 -0.030 3.068 -3.798 0.057
S2 -1.612 0.850 -0.408 0.021 -0.048 0.011 -1.058 1.360 -0.584 0.047
O3 -0.626 1.916 -0.859 -0.030 -0.001 -0.065 0.375 -0.371 0.707 0.028
C4 -0.638 -0.646 -0.251 0.088 0.041 0.001 -8.205 -2.857 -4.317 0.422
C5 -0.272 -1.105 -1.731 0.076 0.044 -0.074 -8.664 -5.959 3.249 0.581
O6 0.251 -2.362 -1.732 -0.063 0.017 -0.101 4.132 0.466 1.012 0.177
O7 0.266 -0.524 0.587 -0.071 0.014 -0.077 7.560 1.193 6.269 0.501
P8 1.849 -0.042 0.403 0.015 0.037 0.099 0.823 -7.404 -2.248 0.242
O9 2.387 -0.828 -0.750 -0.019 -0.010 0.062 -0.563 0.705 1.801 -0.058
O10 2.617 -0.338 1.763 0.032 0.005 0.108 -1.092 -1.083 -1.902 0.123
O11 1.849 1.403 0.207 0.076 -0.072 -0.009 -0.049 4.434 0.466 0.164
H12 -2.483 2.143 1.416 -0.042 0.014 0.017 0.506 0.256 -0.439 0.013
H13 -2.734 0.576 1.615 -0.059 0.198 -0.033 -2.052 -3.267 1.690 0.291
H14 -1.042 1.253 1.758 0.008 0.147 -0.118 2.192 -0.415 2.099 0.146
H15 -1.543 -1.360 0.175 -0.121 0.038 -0.020 2.126 1.115 -0.931 0.098
H16 0.230 -0.369 -1.998 -0.013 0.009 0.159 4.959 6.081 -3.800 0.307
H17 -1.276 -1.314 -2.278 0.005 -0.041 -0.070 1.441 1.504 0.738 0.053
H18 1.194 -2.090 -1.414 -0.044 0.082 0.010 -1.399 -1.559 -0.668 0.036
H19 2.567 0.421 2.295 0.074 0.047 0.010 0.073 1.496 1.483 -0.045
H20 0.971 1.656 -0.125 0.044 -0.134 0.078 -1.073 1.235 -0.824 0.138

Sum of the work: 3.321 eV. Energy above the relaxed shape: 3.210 eV

# O=C(CB(O)O)C[C@@H](O)B(O)O

atom x y z dx dy dz Fx Fy Fz work
O1 0.557 -0.944 0.558 0.001 -0.022 0.073 -0.339 0.452 -0.415 0.020
C2 -0.162 -0.425 -0.273 0.027 0.012 0.075 -0.928 1.473 -3.696 0.142
C3 -1.202 -1.040 -1.105 0.070 0.216 -0.115 2.947 -6.821 5.819 0.968
B4 -2.146 -2.121 0.084 -0.027 -0.007 0.023 15.237 6.030 -1.405 0.243
O5 -3.240 -2.281 -0.193 0.176 0.177 -0.015 -17.263 -3.473 -4.942 1.789
O6 -1.587 -2.324 1.190 -0.019 0.234 -0.017 2.448 -2.387 5.472 0.349
C7 0.004 1.111 -0.881 0.027 0.109 -0.107 -5.809 -6.350 -2.506 0.290
C8 0.669 1.642 0.094 -0.215 -0.140 -0.068 9.854 10.034 7.469 2.016
O9 0.041 1.974 1.449 -0.208 -0.037 0.022 3.495 -4.821 -1.552 0.291
B10 2.443 0.997 0.537 0.186 -0.042 0.077 -5.722 -0.317 -5.199 0.726
O11 2.969 0.415 -0.670 -0.016 -0.194 -0.061 -3.251 2.405 2.035 0.269
O12 2.879 1.032 1.761 0.124 0.070 0.043 5.920 -1.545 -2.790 -0.253
H13 -1.842 -0.702 -1.765 0.049 -0.060 -0.120 -2.393 2.715 -3.172 -0.050
H14 -0.695 -1.978 -1.437 0.070 0.013 0.188 -0.308 0.445 -0.468 0.052
H15 -3.621 -2.201 -1.086 0.132 -0.088 -0.082 0.532 0.196 1.196 0.023
H16 -0.657 -2.506 1.442 0.000 -0.259 0.156 -1.176 0.940 -0.994 0.199
H17 -1.071 1.483 -0.768 -0.061 0.019 0.092 1.088 -0.369 -1.362 0.099
H18 0.528 1.071 -1.864 0.129 0.084 -0.079 -0.843 0.092 0.789 0.082
H19 0.977 2.779 -0.408 -0.141 0.038 -0.095 -0.286 -2.112 1.721 0.102
H20 -0.545 2.650 1.479 -0.093 -0.004 0.164 -2.638 3.247 -0.713 -0.058
H21 3.780 0.237 -0.324 -0.027 0.038 0.011 4.380 -1.559 0.480 0.086
H22 2.217 1.232 2.288 0.113 -0.055 -0.059 -4.946 1.725 4.233 0.452

Sum of the work: 7.838 eV. Energy above the relaxed shape: 7.996 eV

# C/N=C(\CCC(=O)O)OC

atom x y z dx dy dz Fx Fy Fz work
C1 2.336 0.397 -0.788 -0.052 0.094 -0.082 -0.049 0.722 7.450 0.270
N2 1.232 1.268 -0.183 -0.028 0.135 0.128 1.405 -1.020 -1.635 0.193
C3 0.386 0.667 0.540 0.024 0.033 0.116 -1.288 0.063 -2.313 0.149
C4 0.305 -0.763 0.951 0.028 -0.026 -0.090 -5.866 4.128 4.121 0.321
C5 -1.147 -1.377 0.749 -0.119 0.072 0.038 21.486 -12.829 -5.769 1.850
C6 -1.069 -1.758 -0.915 0.055 0.046 -0.169 -28.082 0.114 27.622 3.104
O7 -0.293 -1.746 -1.528 -0.079 0.045 0.005 26.633 0.363 -22.416 1.100
O8 -2.393 -2.276 -1.034 -0.018 -0.103 0.054 2.473 -0.391 -4.150 0.114
O9 -0.829 1.320 0.746 -0.112 -0.049 -0.045 1.860 1.551 1.347 0.172
C10 -0.725 2.731 0.325 0.022 0.030 0.037 2.030 -0.537 -2.439 0.031
H11 2.030 -0.474 -1.247 -0.035 0.163 -0.092 -1.091 -1.873 -0.735 0.100
H12 2.956 0.911 -1.419 -0.020 0.062 0.020 1.413 1.668 -1.187 -0.026
H13 2.925 0.121 0.316 -0.113 0.036 0.172 -0.791 0.300 -3.558 0.256
H14 0.413 -0.654 2.050 0.069 -0.038 -0.073 -0.021 -0.225 -0.140 -0.009
H15 1.023 -1.376 0.717 -0.099 -0.039 0.002 3.777 -3.079 -2.085 0.129
H16 -0.982 -2.429 1.286 0.125 -0.046 0.015 -1.185 2.133 -1.212 0.132
H17 -1.847 -0.973 0.893 0.042 -0.130 -0.089 -17.153 10.388 4.191 1.222
H18 -2.110 -2.555 -1.967 0.233 -0.152 0.058 -2.469 -0.444 0.886 0.228
H19 -1.437 3.315 0.814 0.242 0.190 0.165 -2.511 0.029 0.042 0.298
H20 0.132 3.429 0.646 0.028 0.161 -0.012 -0.063 -2.195 -0.452 0.175
H21 -0.679 2.613 -0.849 0.037 -0.089 -0.050 -0.508 1.137 2.431 0.121

Sum of the work: 9.930 eV. Energy above the relaxed shape: 8.668 eV

# CC(=O)Nc1ccc(S)[nH]1

atom x y z dx dy dz Fx Fy Fz work
C1 2.956 -1.098 -1.086 0.015 -0.002 0.008 -0.019 -0.610 -0.140 0.000
C2 1.781 -0.245 -0.742 0.040 0.002 0.026 -2.775 -0.009 0.071 0.055
O3 1.698 0.950 -1.001 -0.016 -0.002 0.002 0.562 -0.546 0.240 0.004
N4 0.654 -0.918 -0.187 -0.045 -0.012 0.001 3.458 -1.175 -0.984 0.071
C5 -0.516 -0.329 0.175 -0.008 -0.002 -0.033 -1.393 -0.627 1.082 0.012
C6 -1.598 -0.931 0.797 0.005 -0.004 0.007 -0.069 1.396 -0.469 0.005
C7 -2.554 0.116 1.001 0.007 0.015 0.011 -0.889 -1.878 0.735 0.013
C8 -2.036 1.264 0.552 -0.019 -0.013 0.024 1.139 1.886 -1.007 0.035
S9 -2.702 2.902 0.416 0.001 0.024 -0.011 0.260 -0.641 0.221 0.009
N10 -0.764 0.981 0.039 -0.006 -0.015 -0.006 -0.329 0.671 -0.069 0.004
H11 2.733 -2.198 -0.943 -0.045 -0.041 -0.024 0.507 1.289 -0.085 0.037
H12 3.205 -0.894 -2.151 0.004 0.043 -0.014 -0.026 -0.205 0.842 0.010
H13 3.760 -0.731 -0.431 -0.018 0.027 0.055 0.012 -0.509 -0.395 0.018
H14 0.786 -1.934 -0.009 -0.004 -0.042 0.016 -0.463 1.460 -0.128 0.031
H15 -1.713 -1.953 1.014 -0.014 0.016 -0.025 -0.069 -0.943 0.254 0.010
H16 -3.540 -0.012 1.437 0.000 -0.012 0.014 0.292 0.127 -0.118 0.002
H17 -2.178 3.370 1.559 -0.018 -0.013 0.014 -0.057 0.061 -0.062 0.000
H18 -0.082 1.589 -0.383 0.013 -0.040 -0.008 -0.142 0.256 0.011 0.006

Sum of the work: 0.321 eV. Energy above the relaxed shape: 0.325 eV